Reaction enthalpies from bond strengths (computed, isolated molecules, 298.15 K, bond dissociation enthalpies in kJ/mol, machine-learned potential, ±2 kJ/mol):

NN1CC(C=O)CC1=O + ClCl (chlorine) → NN1CC(Cl)CC1=O + O=CCl; broken C-C in NN1CC(C=O)CC1=O 338.7, Cl-Cl in ClCl (chlorine) 242.0; formed C-Cl in NN1CC(Cl)CC1=O 344.2, C-Cl in O=CCl 347.1; ΔH 580.7 - 691.3 = -110.6 kJ/mol